Proton affinities (calculated, gas phase, 298.15 K, from a machine-learned potential, ±2 kJ/mol)

O=C1CCC([N+](=O)[O-])N1:

ion formed: atom, proton affinity (kJ/mol)
O=[N+]([O-])C1CCC(=[OH+])N1: O, 833

O=C1CCC([SiH3])N1:

[OH+]=C1CCC([SiH3])N1: O, 894

O=C1CCCN1:

[OH+]=C1CCCN1: O, 892

C=CN1CCCCC1=O:

C=CN1CCCCC1=[OH+]: O, 907

CC1CCN(C)C(=O)C1:

CC1CCN(C)C(=[OH+])C1: O, 932

CC1CCN(N)C(=O)C1:

CC1CCN(N)C(=[OH+])C1: O, 933
CC1CCN([NH3+])C(=O)C1: N, 892

CC1CCN(S)C(=O)C1:

CC1CCN(S)C(=[OH+])C1: O, 914

CC1CCNC(=O)C1:

CC1CCNC(=[OH+])C1: O, 915

CN1CCC(F)CC1=O:

CN1CCC(F)CC1=[OH+]: O, 913

CN1CCC(S)CC1=O:

CN1CCC(S)CC1=[OH+]: O, 914
CN1CCC([SH2+])CC1=O: S, 790

CN1CCCCC1=O:

CN1CCCCC1=[OH+]: O, 929